Molecules in contact (calculated, gas phase, best geometry found, against the relaxed molecules far apart, from a machine-learned potential, ±0.004 eV)

| pair | energy gained on contact (eV) | closest contact |
| --- | --- | --- |
| CC[C@@H](Cl)OC with acetic acid (CC(=O)O) | 0.377 | O···H 1.79 Å |